Reaction enthalpies from bond strengths (computed, gas phase, 298.15 K, bond dissociation enthalpies in kJ/mol, ±2 kJ/mol)

CCn1ncnn1 + CCl (chloromethane) -> C (methane) + CC(Cl)n1ncnn1
Broken: H-C in CCn1ncnn1 392, C-Cl in CCl (chloromethane) 350
Formed: H-C in C (methane) 438, C-Cl in CC(Cl)n1ncnn1 314
ΔH = 742 - 752 = -10 kJ/mol

CN(C)C#CC1CN1C + [H][H] (hydrogen) -> C#CN(C)C (dimethylaminoacetylene) + CN1CC1
Broken: C-C in CN(C)C#CC1CN1C 455, H-H in [H][H] (hydrogen) 435
Formed: C-H in C#CN(C)C (dimethylaminoacetylene) 472, C-H in CN1CC1 437
ΔH = 890 - 909 = -19 kJ/mol